Enthalpies of homolysis, computed (gas phase, 298.15 K, ±0.6 kcal/mol)

N#CC(O)C=CC(=O)Cc1ccccc1:

bond: radicals formed | enthalpy of homolysis (kcal/mol)
C-C: [C]#N + O=C(C=C[CH]O)Cc1ccccc1 | 93.6
C-O: N#C[CH]C=CC(=O)Cc1ccccc1 + [OH] (hydroxyl radical) | 71.1
C-C: N#C[CH]O + [CH]=CC(=O)Cc1ccccc1 | 89.1
C-C: [CH]=CC(O)C#N + O=[C]Cc1ccccc1 | 97.9
C-C: N#CC(O)C=C[C]=O + [CH2]c1ccccc1 (benzyl radical) | 74.0
C-C: [CH2]C(=O)C=CC(O)C#N + [c]1ccccc1 (phenyl radical) | 97.5
C-H: N#C[C](O)C=CC(=O)Cc1ccccc1 + [H] (hydrogen atom) | 66.5
O-H: N#CC([O])C=CC(=O)Cc1ccccc1 + [H] (hydrogen atom) | 109.5
C-H: N#CC(O)[C]=CC(=O)Cc1ccccc1 + [H] (hydrogen atom) | 108.8
C-H: N#CC(O)C=[C]C(=O)Cc1ccccc1 + [H] (hydrogen atom) | 108.6
C-H: N#CC(O)C=CC(=O)[CH]c1ccccc1 + [H] (hydrogen atom) | 83.8
C-H: N#CC(O)C=CC(=O)Cc1[c]cccc1 + [H] (hydrogen atom) | 114.1
C-H: N#CC(O)C=CC(=O)Cc1c[c]ccc1 + [H] (hydrogen atom) | 113.2
C-H: N#CC(O)C=CC(=O)Cc1cc[c]cc1 + [H] (hydrogen atom) | 113.0

CN=C(Cc1ccncc1)C(F)F:

C-N: [CH3] (methyl radical) + [N]=C(Cc1ccncc1)C(F)F | 76.4
C-C: CN=[C]C(F)F + [CH2]c1ccncc1 | 78.8
C-C: [CH2]C(=NC)C(F)F + [c]1ccncc1 | 92.1
C-C: CN=[C]Cc1ccncc1 + F[CH]F | 90.2
C-F: CN=C([CH]F)Cc1ccncc1 + [F] (fluorine atom) | 108.9
C-H: [CH2]N=C(Cc1ccncc1)C(F)F + [H] (hydrogen atom) | 87.6
C-H: CN=C([CH]c1ccncc1)C(F)F + [H] (hydrogen atom) | 87.8
C-H: CN=C(Cc1[c]cncc1)C(F)F + [H] (hydrogen atom) | 114.0
C-H: CN=C(Cc1c[c]ncc1)C(F)F + [H] (hydrogen atom) | 107.3
C-H: CN=C(Cc1ccncc1)[C](F)F + [H] (hydrogen atom) | 95.6

CC(=O)Oc1cccc(Br)c1:

C-C: [CH3] (methyl radical) + O=[C]Oc1cccc(Br)c1 | 93.4
C-O: C[C]=O (acetyl radical) + [O]c1cccc(Br)c1 | 76.6
C-O: CC([O])=O + Brc1c[c]ccc1 | 99.4
C-Br: CC(=O)Oc1c[c]ccc1 + [Br] (bromine atom) | 81.7
C-H: [CH2]C(=O)Oc1cccc(Br)c1 + [H] (hydrogen atom) | 98.4
C-H: CC(=O)Oc1[c]ccc(Br)c1 + [H] (hydrogen atom) | 115.3
C-H: CC(=O)Oc1c[c]cc(Br)c1 + [H] (hydrogen atom) | 112.9
C-H: CC(=O)Oc1cc[c]c(Br)c1 + [H] (hydrogen atom) | 114.7
C-H: CC(=O)Oc1[c]c(Br)ccc1 + [H] (hydrogen atom) | 116.0